# Calculated bonds broken and formed (gas phase, 298.15 K, bond dissociation enthalpies in kJ/mol, ±3 kJ/mol)

CC(=O)c1ccc2nc(S(C)(=O)=O)[nH]c2c1 + chlorine, ClCl → CS(=O)(=O)c1nc2ccc(Cl)cc2[nH]1 + acetyl chloride, CC(=O)Cl
Broken: C-C in CC(=O)c1ccc2nc(S(C)(=O)=O)[nH]c2c1 412.2, Cl-Cl in chlorine, ClCl 242.0
Formed: C-Cl in CS(=O)(=O)c1nc2ccc(Cl)cc2[nH]1 404.4, C-Cl in acetyl chloride, CC(=O)Cl 352.4
ΔH = 654.2 - 756.8 = -102.6 kJ/mol

C#CCCC(=O)Cc1ccc(C#N)cc1 + hydrogen fluoride, F → C#CCCF + N#Cc1ccc(CC=O)cc1
Broken: C-C in C#CCCC(=O)Cc1ccc(C#N)cc1 358.0, F-H in hydrogen fluoride, F 570.3
Formed: C-F in C#CCCF 474.5, C-H in N#Cc1ccc(CC=O)cc1 373.4
ΔH = 928.3 - 847.9 = 80.4 kJ/mol